**Computed reaction enthalpies from bond strengths (isolated molecules, 298.15 K, bond dissociation enthalpies in kJ/mol, from a machine-learned potential, ±2 kJ/mol)**

C#Cc1cc(Cl)n[nH]1 + hydrogen bromide (Br) → C#Cc1cc(Br)n[nH]1 + hydrogen chloride (Cl)
Broken: C-Cl in C#Cc1cc(Cl)n[nH]1 416.3, Br-H in hydrogen bromide (Br) 364.7
Formed: C-Br in C#Cc1cc(Br)n[nH]1 353.7, Cl-H in hydrogen chloride (Cl) 431.1
ΔH = 781.0 - 784.8 = -3.8 kJ/mol